Bond lengths and angles (computed, isolated molecules, atoms numbered as in the SMILES, hydrogens last)

**C#C[C@H]1[C@H](OCC)CCNC[C@]1(F)NO**

bond: length (Å)
C1#C2: 1.206
C2-C3: 1.462
C3-C4: 1.552
C4-O5: 1.412
O5-C6: 1.422
C6-C7: 1.508
C4-C8: 1.525
C8-C9: 1.525
C9-N10: 1.459
N10-C11: 1.452
C11-C12: 1.527
C12-F13: 1.388
C12-N14: 1.440
N14-O15: 1.433
C12-C3: 1.538
C1-H16: 1.062
C3-H17: 1.090
C4-H18: 1.097
C6-H19: 1.092
C6-H20: 1.096
C7-H21: 1.089
C7-H22: 1.088
C7-H23: 1.089
C8-H24: 1.090
C8-H25: 1.091
C9-H26: 1.089
C9-H27: 1.097
N10-H28: 1.007
C11-H29: 1.095
C11-H30: 1.088
N14-H31: 1.016
O15-H32: 0.959

angle: value (degrees)
C1-C2-C3: 177.7
C2-C3-C4: 108.9
C2-C3-C12: 111.1
C4-C3-C12: 114.7
C3-C4-O5: 112.4
C3-C4-C8: 113.9
O5-C4-C8: 108.9
C4-O5-C6: 113.6
O5-C6-C7: 107.8
C4-C8-C9: 116.7
C8-C9-N10: 114.0
C9-N10-C11: 117.6
N10-C11-C12: 110.2
C11-C12-F13: 107.4

**C#C[C@H]1[C@H](OCC)CCNC[C@@]1(F)NO**

bond: length (Å)
C1#C2: 1.206
C2-C3: 1.464
C3-C4: 1.561
C4-O5: 1.415
O5-C6: 1.417
C6-C7: 1.509
C4-C8: 1.519
C8-C9: 1.529
C9-N10: 1.454
N10-C11: 1.443
C11-C12: 1.538
C12-F13: 1.388
C12-N14: 1.444
N14-O15: 1.431
C12-C3: 1.540
C1-H16: 1.062
C3-H17: 1.091
C4-H18: 1.098
C6-H19: 1.094
C6-H20: 1.096
C7-H21: 1.089
C7-H22: 1.088
C7-H23: 1.088
C8-H24: 1.089
C8-H25: 1.092
C9-H26: 1.094
C9-H27: 1.090
N10-H28: 1.011
C11-H29: 1.091
C11-H30: 1.092
N14-H31: 1.015
O15-H32: 0.960

angle: value (degrees)
C1-C2-C3: 177.0
C2-C3-C4: 110.0
C2-C3-C12: 108.5
C4-C3-C12: 117.3
C3-C4-O5: 109.8
C3-C4-C8: 117.2
O5-C4-C8: 106.0
C4-O5-C6: 114.4
O5-C6-C7: 107.8
C4-C8-C9: 114.3
C8-C9-N10: 117.8
C9-N10-C11: 115.7
N10-C11-C12: 115.7
C11-C12-F13: 108.8

**C#C[C@H]1[C@@H](OCC)CCNC[C@]1(F)NO**

bond: length (Å)
C1#C2: 1.205
C2-C3: 1.464
C3-C4: 1.554
C4-O5: 1.409
O5-C6: 1.423
C6-C7: 1.508
C4-C8: 1.524
C8-C9: 1.520
C9-N10: 1.463
N10-C11: 1.459
C11-C12: 1.522
C12-F13: 1.381
C12-N14: 1.454
N14-O15: 1.431
C12-C3: 1.541
C1-H16: 1.061
C3-H17: 1.093
C4-H18: 1.097
C6-H19: 1.096
C6-H20: 1.090
C7-H21: 1.088
C7-H22: 1.089
C7-H23: 1.089
C8-H24: 1.091
C8-H25: 1.092
C9-H26: 1.090
C9-H27: 1.096
N10-H28: 1.008
C11-H29: 1.091
C11-H30: 1.087
N14-H31: 1.016
O15-H32: 0.959

angle: value (degrees)
C1-C2-C3: 176.9
C2-C3-C4: 111.7
C2-C3-C12: 110.6
C4-C3-C12: 116.0
C3-C4-O5: 114.2
C3-C4-C8: 112.1
O5-C4-C8: 107.7
C4-O5-C6: 114.8
O5-C6-C7: 107.5
C4-C8-C9: 115.6
C8-C9-N10: 112.4
C9-N10-C11: 112.7
N10-C11-C12: 110.5
C11-C12-F13: 106.7

**C#C[C@H]1[C@@H](OCC)CCNC[C@@]1(F)NO**

bond: length (Å)
C1#C2: 1.205
C2-C3: 1.462
C3-C4: 1.546
C4-O5: 1.414
O5-C6: 1.417
C6-C7: 1.510
C4-C8: 1.520
C8-C9: 1.530
C9-N10: 1.460
N10-C11: 1.444
C11-C12: 1.531
C12-F13: 1.414
C12-N14: 1.425
N14-O15: 1.426
C12-C3: 1.531
C1-H16: 1.062
C3-H17: 1.090
C4-H18: 1.098
C6-H19: 1.094
C6-H20: 1.096
C7-H21: 1.088
C7-H22: 1.089
C7-H23: 1.088
C8-H24: 1.091
C8-H25: 1.090
C9-H26: 1.092
C9-H27: 1.090
N10-H28: 1.009
C11-H29: 1.094
C11-H30: 1.089
N14-H31: 1.014
O15-H32: 0.961

angle: value (degrees)
C1-C2-C3: 179.7
C2-C3-C4: 111.4
C2-C3-C12: 111.6
C4-C3-C12: 113.2
C3-C4-O5: 110.6
C3-C4-C8: 113.0
O5-C4-C8: 106.7
C4-O5-C6: 114.8
O5-C6-C7: 107.8
C4-C8-C9: 114.0
C8-C9-N10: 116.9
C9-N10-C11: 116.6
N10-C11-C12: 114.7
C11-C12-F13: 106.4

**C[Si](C)(C)[C@H]1CNC[C@H]2CCOCO[C@H]21**

bond: length (Å)
C1-Si2: 1.867
Si2-C3: 1.871
Si2-C4: 1.872
Si2-C5: 1.892
C5-C6: 1.534
C6-N7: 1.459
N7-C8: 1.454
C8-C9: 1.532
C9-C10: 1.540
C10-C11: 1.519
C11-O12: 1.421
O12-C13: 1.392
C13-O14: 1.399
O14-C15: 1.431
C15-C5: 1.530
C15-C9: 1.532
C1-H16: 1.092
C1-H17: 1.091
C1-H18: 1.089
C3-H19: 1.091
C3-H20: 1.090
C3-H21: 1.092
C4-H22: 1.091
C4-H23: 1.091
C4-H24: 1.091
C5-H25: 1.099
C6-H26: 1.091
C6-H27: 1.092
N7-H28: 1.014
C8-H29: 1.093
C8-H30: 1.091
C9-H31: 1.096
C10-H32: 1.093
C10-H33: 1.092
C11-H34: 1.096
C11-H35: 1.088
C13-H36: 1.086
C13-H37: 1.099
C15-H38: 1.097

angle: value (degrees)
C1-Si2-C3: 110.2
C1-Si2-C4: 108.9
C1-Si2-C5: 111.9
C3-Si2-C4: 108.8
C3-Si2-C5: 109.7
C4-Si2-C5: 107.3
Si2-C5-C6: 112.3
Si2-C5-C15: 113.7
C6-C5-C15: 110.6
C5-C6-N7: 114.1
C6-N7-C8: 110.4
N7-C8-C9: 115.1
C8-C9-C10: 109.1
C8-C9-C15: 110.6

**C[Si](C)(C)[C@H]1CNC[C@H]2CCOCO[C@@H]21**

bond: length (Å)
C1-Si2: 1.867
Si2-C3: 1.872
Si2-C4: 1.873
Si2-C5: 1.895
C5-C6: 1.537
C6-N7: 1.459
N7-C8: 1.453
C8-C9: 1.532
C9-C10: 1.526
C10-C11: 1.518
C11-O12: 1.424
O12-C13: 1.396
C13-O14: 1.399
O14-C15: 1.431
C15-C5: 1.526
C15-C9: 1.529
C1-H16: 1.092
C1-H17: 1.091
C1-H18: 1.089
C3-H19: 1.091
C3-H20: 1.092
C3-H21: 1.091
C4-H22: 1.092
C4-H23: 1.091
C4-H24: 1.091
C5-H25: 1.099
C6-H26: 1.096
C6-H27: 1.089
N7-H28: 1.013
C8-H29: 1.091
C8-H30: 1.095
C9-H31: 1.097
C10-H32: 1.094
C10-H33: 1.094
C11-H34: 1.093
C11-H35: 1.089
C13-H36: 1.093
C13-H37: 1.093
C15-H38: 1.098

angle: value (degrees)
C1-Si2-C3: 110.0
C1-Si2-C4: 108.3
C1-Si2-C5: 111.8
C3-Si2-C4: 108.6
C3-Si2-C5: 109.5
C4-Si2-C5: 108.4
Si2-C5-C6: 112.3
Si2-C5-C15: 113.3
C6-C5-C15: 109.6
C5-C6-N7: 114.5
C6-N7-C8: 111.2
N7-C8-C9: 115.0
C8-C9-C10: 109.4
C8-C9-C15: 109.6